Calculated geometry (isolated molecules, Å, at the energy minimum)

**C=C(C)[C@@H](O)CC(=O)C[SiH3], C7H14O2Si**

Rotational constants (GHz): 2.015, 0.548, 0.465

24
C=C(C)[C@@H](O)CC(=O)C[SiH3] C7H14O2Si
C 1.7308 -1.4310 -2.5879
C 1.1715 -0.4083 -1.9423
C 1.7742 0.9660 -1.9287
C -0.1267 -0.5650 -1.1960
O -0.7097 -1.8134 -1.5031
C 0.0907 -0.4448 0.3112
C -1.1960 -0.4987 1.1040
O -2.2574 -0.7977 0.5888
C -1.1101 -0.1327 2.5551
Si -1.4580 1.7047 2.7986
H 2.6602 -1.2992 -3.1246
H 1.2621 -2.4026 -2.5994
H 1.0705 1.7006 -2.3245
H 2.6767 0.9951 -2.5349
H 2.0382 1.2877 -0.9200
H -0.7984 0.2458 -1.5086
H -1.5602 -1.8155 -1.0500
H 0.7260 -1.2708 0.6452
H 0.6136 0.4786 0.5715
H -1.8610 -0.6935 3.1110
H -0.1186 -0.3497 2.9549
H -2.8198 2.0171 2.3360
H -1.3172 2.0377 4.2272
H -0.4814 2.4894 2.0166

**C=C(C)[C@@H](O)CC(=O)Cc1ccc(C#N)cc1, C14H15NO2**

Rotational constants (GHz): 0.797, 0.219, 0.194

32
C=C(C)[C@@H](O)CC(=O)Cc1ccc(C#N)cc1 C14H15NO2
C 2.3546 2.5250 -1.0650
C 1.8403 1.7183 -1.9941
C 2.6421 1.1796 -3.1393
C 0.3998 1.2895 -1.9102
O -0.1758 1.3997 -3.2008
C 0.2851 -0.1429 -1.3912
C -1.1429 -0.5952 -1.2153
O -2.0847 0.0164 -1.6787
C -1.3650 -1.8433 -0.3810
C -1.2741 -1.4846 1.0823
C -2.2121 -0.6125 1.6395
C -2.1308 -0.2463 2.9735
C -1.0999 -0.7531 3.7686
C -1.0072 -0.3745 5.1491
N -0.9284 -0.0672 6.2629
C -0.1572 -1.6235 3.2225
C -0.2483 -1.9811 1.8839
H 3.3970 2.8110 -1.0848
H 1.7441 2.9205 -0.2642
H 3.6689 1.5345 -3.0900
H 2.6554 0.0881 -3.1383
H 2.2002 1.4898 -4.0845
H -0.1207 1.9483 -1.2073
H -1.1045 1.1671 -3.0931
H 0.8047 -0.2476 -0.4351
H 0.7640 -0.8347 -2.0911
H -0.6115 -2.5921 -0.6253
H -2.3525 -2.2335 -0.6206
H -3.0048 -0.2164 1.0189
H -2.8562 0.4281 3.4042
H 0.6366 -2.0115 3.8435
H 0.4837 -2.6560 1.4610

**C=C(C)[C@@H](O)CC(C)=O, C7H12O2**

Rotational constants (GHz): 3.089, 0.875, 0.823

21
C=C(C)[C@@H](O)CC(C)=O C7H12O2
C 2.8006 0.0148 -0.2166
C 1.6933 -0.5009 0.3188
C 1.6305 -1.0021 1.7295
C 0.4283 -0.5883 -0.4925
O -0.1029 -1.8954 -0.3448
C -0.5902 0.4562 -0.0439
C -1.8586 0.4403 -0.8669
C -2.8426 1.5482 -0.6071
O -2.0758 -0.4242 -1.6926
H 3.7086 0.1172 0.3615
H 2.8250 0.3434 -1.2469
H 2.5992 -0.9072 2.2148
H 1.3241 -2.0467 1.7419
H 0.8977 -0.4467 2.3172
H 0.6731 -0.4004 -1.5424
H -0.8610 -1.9335 -0.9380
H -0.8696 0.2849 0.9994
H -0.1556 1.4581 -0.0908
H -3.1140 1.5605 0.4486
H -2.3810 2.5101 -0.8311
H -3.7290 1.4117 -1.2180

**C=C(C)CC(=O)C[C@@H](O)CC#N, C9H13NO2**

Rotational constants (GHz): 1.222, 0.577, 0.434

25
C=C(C)CC(=O)C[C@@H](O)CC#N C9H13NO2
C 2.7469 -0.7150 0.0411
C 1.9908 -0.5380 -1.0440
C 2.2916 0.4953 -2.0870
C 0.7456 -1.3651 -1.2701
C -0.4693 -0.5110 -0.9805
O -1.0409 0.1028 -1.8609
C -0.9077 -0.4277 0.4625
C -1.8720 0.7196 0.7159
O -3.0725 0.5627 -0.0078
C -2.2945 0.7949 2.1797
C -1.1510 1.0020 3.0649
N -0.2192 1.1544 3.7317
H 3.6243 -0.1079 0.2143
H 2.5116 -1.4717 0.7771
H 1.4379 1.1564 -2.2419
H 2.4957 0.0171 -3.0464
H 3.1545 1.0946 -1.8069
H 0.7502 -2.2304 -0.6078
H 0.6868 -1.6940 -2.3073
H -0.0189 -0.3419 1.0919
H -1.3905 -1.3776 0.7150
H -1.3801 1.6591 0.4422
H -2.8163 0.5370 -0.9372
H -2.8017 -0.1290 2.4577
H -3.0014 1.6132 2.3039

**C=C(C)CC(=O)C[C@@H](O)CO, C8H14O3**

Rotational constants (GHz): 1.686, 0.634, 0.574

25
C=C(C)CC(=O)C[C@@H](O)CO C8H14O3
C 0.3370 -1.4377 -2.4671
C -0.6572 -1.2759 -1.5915
C -1.1119 -2.3656 -0.6685
C -1.3807 0.0446 -1.4670
C -0.9901 0.7085 -0.1635
O -1.6921 0.6161 0.8257
C 0.3156 1.4711 -0.1590
C 0.9667 1.6114 1.2107
O 0.1154 2.2546 2.1478
C 1.4325 0.2756 1.7687
O 2.0263 0.4525 3.0357
H 0.6390 -0.6382 -3.1300
H 0.8618 -2.3793 -2.5492
H -2.1585 -2.6101 -0.8556
H -0.5151 -3.2649 -0.8001
H -1.0467 -2.0518 0.3744
H -2.4591 -0.1102 -1.4531
H -1.1118 0.6936 -2.3006
H 0.0910 2.4645 -0.5593
H 1.0049 0.9976 -0.8608
H 1.8402 2.2581 1.1205
H -0.7339 1.7971 2.0903
H 0.5843 -0.4160 1.8282
H 2.1873 -0.1622 1.1152
H 1.4552 1.0667 3.5083

**C=C(C)CC(=O)C[C@@H](O)P(C)C, C9H17O2P**

Rotational constants (GHz): 1.512, 0.369, 0.345

29
C=C(C)CC(=O)C[C@@H](O)P(C)C C9H17O2P
C -2.8426 -2.3477 0.0507
C -1.6130 -2.6683 -0.3560
C -0.7973 -3.7440 0.2956
C -0.9568 -1.9446 -1.5085
C 0.1823 -1.0888 -0.9921
O 1.3291 -1.4924 -1.0061
C -0.1870 0.2637 -0.4283
C 0.9462 0.9124 0.3538
O 2.0737 1.1459 -0.4754
P 0.3753 2.4811 1.1603
C 1.9693 3.0012 1.9024
C 0.3489 3.5913 -0.3023
H -3.4157 -1.5740 -0.4415
H -3.3069 -2.8613 0.8809
H -1.3237 -4.1743 1.1440
H 0.1636 -3.3567 0.6366
H -0.5772 -4.5386 -0.4191
H -1.6888 -1.3147 -2.0140
H -0.5377 -2.6609 -2.2151
H -1.0781 0.1482 0.1936
H -0.4730 0.8982 -1.2737
H 1.2213 0.2427 1.1794
H 2.3432 0.2755 -0.7924
H 1.8583 4.0024 2.3164
H 2.2259 2.3268 2.7188
H 2.7704 2.9949 1.1655
H 1.2698 3.5135 -0.8775
H 0.2208 4.6158 0.0458
H -0.5001 3.3525 -0.9418